**Reaction thermochemistry, computed (isolated molecules, 298.15 K, ±0.6 kcal/mol)**

| reaction | ΔH (kcal/mol) | ΔG (kcal/mol) |
| --- | --- | --- |
| CC#CN(OC(C)=O)C(=O)O + chlorine (ClCl) ⇌ CC(=O)ON(C#CCCl)C(=O)O + hydrogen chloride (Cl) | -24.3 | -23.3 |
| CC#CN(OC(C)=O)C(=O)O + methane (C) ⇌ C#CN(OC(C)=O)C(=O)O + ethane (CC) | 7.5 | 7.6 |
| O=C(CBr)CBr + methanol (CO) ⇌ COC(O)(CBr)CBr | -12.8 | 0.3 |
| O=C(CBr)CBr + methane (C) ⇌ bromoethane (CCBr) + O=CCBr | 6.2 | 3.4 |